## Tautomers, computed (isolated molecules, 298.15 K, from a machine-learned potential, ±0.5 kcal/mol)

tautomer A: tautomer B | ΔH (A to B) (kcal/mol) | ΔG (A to B) (kcal/mol)
CC#Cc1c[nH]c(=O)nc1N: CC#Cc1cnc(=O)[nH]c1N | 6.7 | 7.0
CC#Cc1c[nH]c(=O)nc1N: CC#Cc1c[nH]c(O)nc1=N | 19.2 | 19.5
CC#Cc1c[nH]c(=O)nc1N: CC#Cc1c[nH]c(=O)[nH]c1=N | 1.9 | 2.3
CC#Cc1c[nH]c(=O)nc1N: CC#Cc1cnc(O)[nH]c1=N | 12.4 | 13.1
CC(=O)Cc1c[nH]c(=O)nc1N: CC(O)=Cc1cnc(=O)[nH]c1N | 14.8 | 14.7
CC(=O)Cc1c[nH]c(=O)nc1N: CC(O)=Cc1cnc(O)nc1N | 6.7 | 7.5
CC(=O)Cc1c[nH]c(=O)nc1N: CC(O)=Cc1c[nH]c(O)nc1=N | 23.9 | 23.3
CC(=O)Cc1c[nH]c(=O)nc1N: C=C(O)Cc1cnc(=O)[nH]c1N | 18.8 | 19.0
CC(=O)Nc1c[nH]c(=O)nc1N: C=C(O)Nc1cnc(=O)[nH]c1N | 28.7 | 28.8
CC(=O)Nc1c[nH]c(=O)nc1N: CC(=O)Nc1cnc(O)nc1N | -2.7 | -2.2
CC(=O)Nc1c[nH]c(=O)nc1N: C=C(O)Nc1cnc(O)[nH]c1=N | 34.3 | 34.7
CC(=O)Nc1c[nH]c(=O)nc1N: C=C(O)Nc1c[nH]c(=O)nc1N | 22.3 | 22.0
CC(=O)c1c[nH]c(=O)nc1N: C=C(O)c1c[nH]c(O)nc1=N | 28.2 | 28.8
CC(=O)c1c[nH]c(=O)nc1N: C=C(O)c1cnc(=O)[nH]c1N | 22.3 | 22.4
CC(=O)c1c[nH]c(=O)nc1N: CC(=O)c1c[nH]c(O)nc1=N | 20.5 | 20.3
CC(=O)c1c[nH]c(=O)nc1N: C=C(O)c1cnc(O)[nH]c1=N | 28.5 | 29.2
CC(C)c1c[nH]c(=O)nc1N: CC(C)c1cnc(=O)[nH]c1N | 8.3 | 7.8
CC(C)c1c[nH]c(=O)nc1N: CC(C)c1cnc(O)nc1N | -0.7 | -0.5
CC(C)c1c[nH]c(=O)nc1N: CC(C)c1c[nH]c(=O)[nH]c1=N | -0.1 | 0.0
CC(C)c1c[nH]c(=O)nc1N: CC(C)c1cnc(O)[nH]c1=N | 12.5 | 12.7
CCc1c[nH]c(=O)nc1N: CCc1cnc(O)nc1N | -0.8 | -0.6
CCc1c[nH]c(=O)nc1N: CCc1cnc(=O)[nH]c1N | 7.5 | 7.3
CCc1c[nH]c(=O)nc1N: CCc1c[nH]c(=O)[nH]c1=N | 0.0 | 0.1
CCc1c[nH]c(=O)nc1N: CCc1c[nH]c(O)nc1=N | 13.8 | 13.8
COCc1c[nH]c(=O)nc1N: COCc1c[nH]c(=O)[nH]c1=N | 2.8 | 2.4
COCc1c[nH]c(=O)nc1N: COCc1c[nH]c(O)nc1=N | 15.3 | 14.9
COCc1c[nH]c(=O)nc1N: COCc1cnc(O)nc1N | -0.9 | -0.6
COCc1c[nH]c(=O)nc1N: COCc1cnc(O)[nH]c1=N | 13.1 | 13.1
CS(=O)(=O)c1c[nH]c(=O)nc1N: CS(=O)(=O)c1cnc(O)nc1N | -0.5 | -0.4
CS(=O)(=O)c1c[nH]c(=O)nc1N: CS(=O)(=O)c1c[nH]c(O)nc1=N | 18.5 | 18.3
CS(=O)(=O)c1c[nH]c(=O)nc1N: CS(=O)(=O)c1cnc(=O)[nH]c1N | 5.7 | 5.4
CS(=O)(=O)c1c[nH]c(=O)nc1N: CS(=O)(=O)c1c[nH]c(=O)[nH]c1=N | 4.1 | 3.8
CS(=O)c1c[nH]c(=O)nc1N: CS(=O)c1cnc(O)[nH]c1=N | 15.1 | 14.9
CS(=O)c1c[nH]c(=O)nc1N: CS(=O)c1c[nH]c(=O)[nH]c1=N | 3.1 | 2.8
CS(=O)c1c[nH]c(=O)nc1N: CS(=O)c1cnc(O)nc1N | -1.2 | -0.9
CS(=O)c1c[nH]c(=O)nc1N: CS(=O)c1c[nH]c(O)nc1=N | 14.8 | 14.6
CSc1c[nH]c(=O)nc1N: CSc1cnc(O)nc1N | -0.7 | -0.5
CSc1c[nH]c(=O)nc1N: CSc1c[nH]c(=O)[nH]c1=N | 1.8 | 1.8
CSc1c[nH]c(=O)nc1N: CSc1c[nH]c(O)nc1=N | 17.6 | 17.7
CSc1c[nH]c(=O)nc1N: CSc1cnc(O)[nH]c1=N | 12.5 | 12.7
C[Si](C)(C)c1c[nH]c(=O)nc1N: C[Si](C)(C)c1cnc(O)nc1N | 0.1 | 0.4
C[Si](C)(C)c1c[nH]c(=O)nc1N: C[Si](C)(C)c1cnc(O)[nH]c1=N | 12.7 | 13.0
C[Si](C)(C)c1c[nH]c(=O)nc1N: C[Si](C)(C)c1c[nH]c(=O)[nH]c1=N | 0.0 | 0.1
C[Si](C)(C)c1c[nH]c(=O)nc1N: C[Si](C)(C)c1cnc(=O)[nH]c1N | 7.2 | 7.1
NC(=O)c1c[nH]c(=O)nc1N: N=C(O)c1cnc(O)[nH]c1=N | 24.7 | 25.2
NC(=O)c1c[nH]c(=O)nc1N: N=c1[nH]c(=O)[nH]cc1C(N)=O | -0.3 | -0.2
NC(=O)c1c[nH]c(=O)nc1N: NC1=NC(=O)N=CC1=C(N)O | 30.4 | 30.3
NC(=O)c1c[nH]c(=O)nc1N: N=C1N=C(O)N=CC1C(N)=O | 29.4 | 29.4